**Computed enthalpies of isomers (isolated molecules, 298.15 K)**

C8H16O3S (±0.01 eV):

{"isomer": "C[S@](=O)[C@H](CC(C)(C)C)C(=O)O", "enthalpy_above_the_lowest_of_these_ev": 0.031}
{"isomer": "C[S@](=O)[C@@H](CC(C)(C)C)C(=O)O", "enthalpy_above_the_lowest_of_these_ev": 0.000}

C6H8F3N5O2 (±0.011 eV):

{"isomer": "CCO/C(=C/OC(F)(F)F)n1nnc(N)n1", "enthalpy_above_the_lowest_of_these_ev": 0.073}
{"isomer": "CCO/C(=C\\OC(F)(F)F)n1nnc(N)n1", "enthalpy_above_the_lowest_of_these_ev": 0.000}

C3H11NSi (±0.011 eV):

{"isomer": "CN(C)C[SiH3]", "enthalpy_above_the_lowest_of_these_ev": 1.237}
{"isomer": "C[C@H]([SiH3])CN", "enthalpy_above_the_lowest_of_these_ev": 0.679}
{"isomer": "NCCC[SiH3]", "enthalpy_above_the_lowest_of_these_ev": 0.668}
{"isomer": "C[SiH2]N(C)C", "enthalpy_above_the_lowest_of_these_ev": 0.000}

C13H14N2O (±0.011 eV):

{"isomer": "CC(C)/C=N\\C(=O)Cc1ccc(C#N)cc1", "enthalpy_above_the_lowest_of_these_ev": 0.007}
{"isomer": "CC(C)/C=N/C(=O)Cc1ccc(C#N)cc1", "enthalpy_above_the_lowest_of_these_ev": 0.000}

C11H9NO3 (±0.011 eV):

{"isomer": "N#Cc1ccc([C@H]2COC(=O)[C@H]2O)cc1", "enthalpy_above_the_lowest_of_these_ev": 0.029}
{"isomer": "N#Cc1ccc([C@H]2COC(=O)[C@@H]2O)cc1", "enthalpy_above_the_lowest_of_these_ev": 0.000}

C13H12 (±0.02 eV):

{"isomer": "C#C[C@H]1C[C@H]1/C=C/c1ccccc1", "enthalpy_above_the_lowest_of_these_ev": 2.474}
{"isomer": "C#Cc1cccc(/C=C/C2CC2)c1", "enthalpy_above_the_lowest_of_these_ev": 2.459}
{"isomer": "C#CC/C=C/C(=C)c1ccccc1", "enthalpy_above_the_lowest_of_these_ev": 2.197}
{"isomer": "C#CC/C=C/C=C/c1ccccc1", "enthalpy_above_the_lowest_of_these_ev": 2.073}
{"isomer": "c1ccc2c(C3CC3)cccc2c1", "enthalpy_above_the_lowest_of_these_ev": 0.000}

C8H10O (±0.008 eV):

{"isomer": "C#C[C@H]1C[C@@H]1CC(C)=O", "enthalpy_above_the_lowest_of_these_ev": 0.048}
{"isomer": "C#C[C@H]1C[C@H]1CC(C)=O", "enthalpy_above_the_lowest_of_these_ev": 0.000}

C10H11ClFNO (±0.03 eV):

{"isomer": "O=CN(CCCl)Cc1ccc(F)cc1", "enthalpy_above_the_lowest_of_these_ev": 0.682}
{"isomer": "CN(CF)C(=O)Cc1ccc(Cl)cc1", "enthalpy_above_the_lowest_of_these_ev": 0.532}
{"isomer": "O=C(CCCl)NCc1ccc(F)cc1", "enthalpy_above_the_lowest_of_these_ev": 0.297}
{"isomer": "O=C(Cc1ccc(F)cc1)NCCCl", "enthalpy_above_the_lowest_of_these_ev": 0.239}
{"isomer": "CC(=O)NC[C@H](Cl)c1ccc(F)cc1", "enthalpy_above_the_lowest_of_these_ev": 0.174}
{"isomer": "CC(=O)N[C@H](F)Cc1ccc(Cl)cc1", "enthalpy_above_the_lowest_of_these_ev": 0.007}
{"isomer": "NC(=O)CC[C@H](Cl)c1ccc(F)cc1", "enthalpy_above_the_lowest_of_these_ev": 0.000}